# Bond dissociation enthalpies (computed, isolated molecules, 298.15 K, ±0.02 eV)

## C=CC(CC#N)CC(C=C)c1ccc(C)cc1

bond: radicals formed; bond dissociation enthalpy (eV)
- C-C: [CH2]C(C=C)CC#N + C=C[CH]c1ccc(C)cc1; 2.984
- C-C: C=C[CH]CC(C=C)c1ccc(C)cc1 + [CH2]C#N; 3.027
- C-C: C=C[CH]CC#N + [CH2]C(C=C)c1ccc(C)cc1; 3.381
- C-H: C=C[C](CC(C=C)CC#N)c1ccc(C)cc1 + [H]; 3.460
- C-H: C=C[C](CC#N)CC(C=C)c1ccc(C)cc1 + [H]; 3.658
- C-C: C=CC(CC#N)C[CH]c1ccc(C)cc1 + [CH]=C; 3.819
- C-C: C=C[CH]CC(C=C)CC#N + Cc1cc[c]cc1; 3.862
- C-H: [CH2]c1ccc(C(C=C)CC(C=C)CC#N)cc1 + [H]; 3.875
- C-H: C=CC([CH]C#N)CC(C=C)c1ccc(C)cc1 + [H]; 4.046
- C-H: C=CC([CH]C(C=C)c1ccc(C)cc1)CC#N + [H]; 4.316
- C-C: [CH]=C + C=CC(C[CH]CC#N)c1ccc(C)cc1; 4.331
- C-C: C=CC(CC#N)CC(C=C)c1cc[c]cc1 + [CH3]; 4.486
- C-H: C=[C]C(CC(C=C)CC#N)c1ccc(C)cc1 + [H]; 4.687
- C-H: C=[C]C(CC#N)CC(C=C)c1ccc(C)cc1 + [H]; 4.692
- C-H: [CH]=CC(CC(C=C)CC#N)c1ccc(C)cc1 + [H]; 4.822
- C-H: [CH]=CC(CC#N)CC(C=C)c1ccc(C)cc1 + [H]; 4.823
- C-H: C=CC(CC#N)CC(C=C)c1c[c]c(C)cc1 + [H]; 4.874
- C-H: C=CC(CC#N)CC(C=C)c1[c]cc(C)cc1 + [H]; 4.879
- C-C: [CH2]C(C=C)CC(C=C)c1ccc(C)cc1 + [C]#N; 5.289

## C=CCSC=CN(C)C

- C-S: [CH2]C=C + CN(C)C=C[S]; 1.957
- C-N: C=CCSC=C[N]C + [CH3]; 2.773
- C-H: C=C[CH]SC=CN(C)C + [H]; 3.567
- C-S: C=CC[S] + [CH]=CN(C)C; 3.833
- C-H: [CH2]N(C)C=CSCC=C + [H]; 3.948
- C-C: [CH]=C + [CH2]SC=CN(C)C; 4.083
- C-N: [CH]=CSCC=C + C[N]C; 4.178
- C-H: C=CCS[C]=CN(C)C + [H]; 4.453
- C-H: C=CCSC=[C]N(C)C + [H]; 4.558
- C-H: C=[C]CSC=CN(C)C + [H]; 4.723
- C-H: [CH]=CCSC=CN(C)C + [H]; 4.837

## FC1COCC2NCNCC12

- C-H: FC1COC[C]2NCNCC21 + [H]; 3.961
- C-H: FC1COCC2NCN[CH]C12 + [H]; 4.005
- C-H: FC1COCC2N[CH]NCC12 + [H]; 4.020
- N-H: FC1COCC2[N]CNCC12 + [H]; 4.135
- C-H: FC1[CH]OCC2NCNCC12 + [H]; 4.145
- N-H: FC1COCC2NC[N]CC12 + [H]; 4.197
- C-H: FC1CO[CH]C2NCNCC12 + [H]; 4.198
- C-H: FC1COCC2NCNC[C]12 + [H]; 4.322
- C-H: F[C]1COCC2NCNCC12 + [H]; 4.346
- C-F: [F] + [CH]1COCC2NCNCC12; 4.934